## Reaction enthalpies from bond strengths (calculated, gas phase, 298.15 K, bond dissociation enthalpies in kJ/mol, machine-learned potential, ±2 kJ/mol)

CS(=O)(=O)OCCCCN + BrBr -> CS(=O)(=O)OCCBr + NCCBr; broken C-C in CS(=O)(=O)OCCCCN 384.4, Br-Br in BrBr 192.5; formed C-Br in CS(=O)(=O)OCCBr 295.5, C-Br in NCCBr 302.4; ΔH 576.9 - 597.9 = -21.0 kJ/mol

CSCCCCC(N)=O + OO -> CSCCCO + NC(=O)CO; broken C-C in CSCCCCC(N)=O 362.2, O-O in OO 209.5; formed C-O in CSCCCO 400.0, C-O in NC(=O)CO 385.9; ΔH 571.7 - 785.9 = -214.2 kJ/mol

CSCCCCC=O + CCl -> CCCCSC + O=CCCl; broken C-C in CSCCCCC=O 348.7, C-Cl in CCl 349.7; formed C-C in CCCCSC 373.8, C-Cl in O=CCCl 312.3; ΔH 698.4 - 686.1 = 12.3 kJ/mol

CSCCCCCl + C -> CCCCCl + CSC; broken C-C in CSCCCCCl 344.0, C-H in C 438.0; formed C-C in CCCCCl 375.7, C-H in CSC 391.1; ΔH 782.0 - 766.8 = 15.2 kJ/mol